Effects of one substituent, computed (gas phase, 298.15 K, from a machine-learned potential, ±2 kJ/mol):

Bond dissociation enthalpy

substituent,molecule,product,bond dissociation enthalpy (kJ/mol)
vinyl,C=CCC(OC)(OC)C(=O)OC,C=CCC([O])(OC)C(=O)OC + [CH3],338.1
acetoxy,COC(=O)C(COC(C)=O)(OC)OC,COC(=O)C([O])(COC(C)=O)OC + [CH3],352.5
H,COC(=O)C(C)(OC)OC,COC(=O)C(C)([O])OC + [CH3],344.6
ethynyl,C#CCC(OC)(OC)C(=O)OC,C#CCC([O])(OC)C(=O)OC + [CH3],346.9
methylthio,COC(=O)C(CSC)(OC)OC,COC(=O)C([O])(CSC)OC + [CH3],348.4
trimethylsilyl,COC(=O)C(C[Si](C)(C)C)(OC)OC,COC(=O)C([O])(C[Si](C)(C)C)OC + [CH3],341.8

substituent,molecule,product,bond dissociation enthalpy (kJ/mol)
hydroxymethyl,O=C(CCO)OC(=O)CCF,[O]C(=O)CCO + O=[C]CCF,383.0
carbamoyl,NC(=O)CC(=O)OC(=O)CCF,NC(=O)CC([O])=O + O=[C]CCF,381.4
silyl,O=C(C[SiH3])OC(=O)CCF,[O]C(=O)C[SiH3] + O=[C]CCF,377.0
methyl,CCC(=O)OC(=O)CCF,CCC([O])=O + O=[C]CCF,379.3
nitro,O=C(CCF)OC(=O)C[N+](=O)[O-],O=[C]CCF + [O]C(=O)C[N+](=O)[O-],388.7
H,CC(=O)OC(=O)CCF,CC([O])=O + O=[C]CCF,375.7
benzyl,O=C(CCF)OC(=O)CCc1ccccc1,O=[C]CCF + [O]C(=O)CCc1ccccc1,380.5

Proton affinity

substituent,molecule,product,proton affinity (kJ/mol)
hydroxymethyl,OCc1cc(F)no1,OCc1cc(F)[nH+]o1,838.1
acetyl,CC(=O)c1cc(F)no1,CC(=O)c1cc(F)[nH+]o1,802.7
fluoro,Fc1cc(F)on1,Fc1cc(F)o[nH+]1,789.8
H,Fc1ccon1,Fc1cco[nH+]1,811.8
acetoxy,CC(=O)Oc1cc(F)no1,CC(=O)Oc1cc(F)[nH+]o1,840.6
silyl,Fc1cc([SiH3])on1,Fc1cc([SiH3])o[nH+]1,831.6
tert-butyl,CC(C)(C)c1cc(F)no1,CC(C)(C)c1cc(F)[nH+]o1,852.5
bromo,Fc1cc(Br)on1,Fc1cc(Br)o[nH+]1,807.4
trifluoromethyl,Fc1cc(C(F)(F)F)on1,Fc1cc(C(F)(F)F)o[nH+]1,774.4
fluoromethyl,FCc1cc(F)no1,FCc1cc(F)[nH+]o1,814.4
cyano,N#Cc1cc(F)no1,N#Cc1cc(F)[nH+]o1,759.6
methyl,Cc1cc(F)no1,Cc1cc(F)[nH+]o1,838.8